Computed electron affinities of radicals (isolated molecules, 298.15 K, ±0.02 eV):

radical: anion | electron affinity (eV)
[NH]CC#CC[N+](=O)[O-]: [NH-]CC#CC[N+](=O)[O-] | 1.344
C=CC1C[C](O)C(=O)O1: C=CC1C[C-](O)C(=O)O1 | 1.349
N#C[CH]C1CCN=N1: N#C[CH-]C1CCN=N1 | 1.946
C=CC1CC([O])C(=O)O1: C=CC1CC([O-])C(=O)O1 | 2.701